# Conformers, calculated (isolated molecules, atoms numbered as in the SMILES, hydrogens last, machine-learned potential, ±0.1 kcal/mol)

## C[C@H](C#N)N1CCC[C@@H](C=O)C1

conformer,shape,relative energy (kcal/mol)
1,C1-C2-N5-C6 -167°; C8-C9-C10-O11 -17°; C2 on N5 equatorial; C10 on C9 axial,0.00
2,C1-C2-N5-C6 68°; C8-C9-C10-O11 128°; C2 on N5 equatorial; C10 on C9 equatorial,0.61
3,C1-C2-N5-C6 66°; C8-C9-C10-O11 -2°; C2 on N5 equatorial; C10 on C9 equatorial,1.02
4,C1-C2-N5-C6 180°; C8-C9-C10-O11 125°; C2 on N5 equatorial; C10 on C9 equatorial,2.37
5,C1-C2-N5-C6 179°; C8-C9-C10-O11 -132°; C2 on N5 equatorial; C10 on C9 equatorial,3.89

## C[C@H](C#N)O[C@H]1CN(/C=N/O)[C@@H](S(C)(=O)=O)N1CCN

conformer,shape,relative energy (kcal/mol)
1,C1-C2-O5-C6 -172°; C2-O5-C6-C7 76°; C7-N8-C9-N10 -4°; C9-N10-O11-H29 -179°; N8-C12-S13-C14 55°; hydrogen bond N20-H···O16 2.17 Å,0.00
2,C1-C2-O5-C6 -140°; C2-O5-C6-C7 -61°; C7-N8-C9-N10 -164°; C9-N10-O11-H29 179°; N8-C12-S13-C14 -58°,0.09
3,C1-C2-O5-C6 -79°; C2-O5-C6-C7 -174°; C7-N8-C9-N10 12°; C9-N10-O11-H29 -179°; N8-C12-S13-C14 58°,0.24
4,C1-C2-O5-C6 -169°; C2-O5-C6-C7 -79°; C7-N8-C9-N10 14°; C9-N10-O11-H29 -178°; N8-C12-S13-C14 53°,0.32

## C[C@H](C#N)O[C@H]1CN(/C=N\O)[C@H](S(C)(=O)=O)N1CCN

conformer,shape,relative energy (kcal/mol)
1,C1-C2-O5-C6 -171°; C2-O5-C6-C7 84°; C7-N8-C9-N10 -39°; C9-N10-O11-H29 -175°; N8-C12-S13-C14 -55°,0.00
2,C1-C2-O5-C6 40°; C2-O5-C6-C7 78°; C7-N8-C9-N10 -40°; C9-N10-O11-H29 177°; N8-C12-S13-C14 -51°,1.38
3,C1-C2-O5-C6 -166°; C2-O5-C6-C7 156°; C7-N8-C9-N10 8°; C9-N10-O11-H29 -179°; N8-C12-S13-C14 -174°,2.20

## C[C@H](C#N)O[C@H]1NCC[C@H]1N(CS)[C@]1(NN)[C@@H](Cl)SS[C@@H]1Br

conformer,shape,relative energy (kcal/mol)
1,C1-C2-O5-C6 -167°; C2-O5-C6-N7 66°; C9-C10-N11-C12 56°; C10-N11-C12-S13 -115°; N11-C12-S13-H36 65°,0.00
2,C1-C2-O5-C6 -172°; C2-O5-C6-N7 63°; C9-C10-N11-C12 60°; C10-N11-C12-S13 -143°; N11-C12-S13-H36 51°; hydrogen bond N16-H···N11 2.17 Å,6.55
3,C1-C2-O5-C6 49°; C2-O5-C6-N7 49°; C9-C10-N11-C12 40°; C10-N11-C12-S13 -100°; N11-C12-S13-H36 56°; hydrogen bond N16-H···O5 2.16 Å,7.93
4,C1-C2-O5-C6 -165°; C2-O5-C6-N7 71°; C9-C10-N11-C12 26°; C10-N11-C12-S13 102°; N11-C12-S13-H36 -162°; hydrogen bond N15-H···O5 2.20 Å,8.50

## C[C@H](C#N)O[C@H]1NCC[C@@H]1N(CS)[C@]1(NN)[C@H](Cl)SS[C@H]1Br

conformer,shape,relative energy (kcal/mol)
1,C1-C2-O5-C6 -172°; C2-O5-C6-N7 67°; C9-C10-N11-C12 -37°; C10-N11-C12-S13 -54°; N11-C12-S13-H36 -59°; hydrogen bond N16-H···N4 2.26 Å,0.00
2,C1-C2-O5-C6 -173°; C2-O5-C6-N7 82°; C9-C10-N11-C12 -22°; C10-N11-C12-S13 -64°; N11-C12-S13-H36 -61°,3.15
3,C1-C2-O5-C6 -110°; C2-O5-C6-N7 88°; C9-C10-N11-C12 -58°; C10-N11-C12-S13 -83°; N11-C12-S13-H36 -59°; hydrogen bond N16-H···O5 2.13 Å,5.94
4,C1-C2-O5-C6 -148°; C2-O5-C6-N7 164°; C9-C10-N11-C12 -61°; C10-N11-C12-S13 83°; N11-C12-S13-H36 96°,6.94
5,C1-C2-O5-C6 -165°; C2-O5-C6-N7 64°; C9-C10-N11-C12 67°; C10-N11-C12-S13 -90°; N11-C12-S13-H36 -78°,7.61

## C[C@H](C#N)O[C@H]1NCC[C@@H]1N(CS)[C@]1(NN)[C@@H](Cl)SS[C@@H]1Br

conformer,shape,relative energy (kcal/mol)
1,C1-C2-O5-C6 -173°; C2-O5-C6-N7 73°; C9-C10-N11-C12 -49°; C10-N11-C12-S13 98°; N11-C12-S13-H36 86°,0.00
2,C1-C2-O5-C6 -156°; C2-O5-C6-N7 -57°; C9-C10-N11-C12 -56°; C10-N11-C12-S13 -128°; N11-C12-S13-H36 69°,1.48
3,C1-C2-O5-C6 69°; C2-O5-C6-N7 89°; C9-C10-N11-C12 -57°; C10-N11-C12-S13 96°; N11-C12-S13-H36 1°,1.77
4,C1-C2-O5-C6 -143°; C2-O5-C6-N7 171°; C9-C10-N11-C12 -51°; C10-N11-C12-S13 -89°; N11-C12-S13-H36 89°,2.32
5,C1-C2-O5-C6 -93°; C2-O5-C6-N7 165°; C9-C10-N11-C12 -67°; C10-N11-C12-S13 -84°; N11-C12-S13-H36 -105°,3.74